**Reaction enthalpies from bond strengths (calculated, gas phase, 298.15 K, bond dissociation enthalpies in kJ/mol, ±1.9 kJ/mol)**

C=COC(=O)CO + C -> C=COC + O=CCO; broken O-C in C=COC(=O)CO 323.6, C-H in C 438.0; formed O-C in C=COC 268.2, C-H in O=CCO 382.7; ΔH 761.6 - 650.9 = 110.7 kJ/mol